## Calculated geometry and vibrations (gas phase, Å, at the energy minimum)

### O=C(/C=C/CS)CBr, C5H7BrOS

Harmonic vibrations (cm^-1): 37, 62, 84, 127, 163, 202, 259, 329, 354, 496, 523, 578, 690, 746, 786, 859, 871, 917, 996, 1015, 1094, 1121, 1192, 1232, 1266, 1302, 1327, 1334, 1474, 1478, 1688, 1733, 2706, 3070, 3110, 3130, 3172, 3178, 3193
Zero-point energy: 286.5 kJ/mol
Entropy at 298.15 K (vibrations below 60 cm^-1 counted as 60): 421.9 J/(mol K)
Rotational constants (GHz): 1.820, 0.467, 0.397

15
O=C(/C=C/CS)CBr
S -3.089 0.193 -1.071
Br 2.805 -1.259 -0.896
H -2.345 -0.917 0.947
C -0.583 -0.419 -0.162
H -0.357 0.079 1.876
C 1.478 0.556 0.845
H 1.647 0.899 -1.302
H -0.125 -0.458 -1.143
H -2.810 1.323 -0.413
C 0.098 0.042 0.894
O 2.006 1.009 1.841
H -2.111 -1.863 -0.526
C -1.997 -0.875 -0.081
H 3.143 1.140 -0.347
C 2.241 0.551 -0.463

### COc1c(/C=C(\C=O)C(C)=O)cccc1C(=O)O, C13H12O5

Harmonic vibrations (cm^-1): 23, 39, 44, 59, 70, 104, 121, 144, 151, 174, 190, 212, 240, 255, 276, 312, 336, 375, 388, 411, 432, 513, 527, 546, 591, 594, 598, 660, 692, 724, 740, 765, 787, 802, 826, 845, 919, 957, 971, 1004, 1013, 1024, 1028, 1052, 1099, 1125, 1150, 1186, 1190, 1210, 1248, 1258, 1297, 1302, 1322, 1369, 1404, 1428, 1436, 1457, 1462, 1480, 1497, 1502, 1503, 1511, 1627, 1630, 1645, 1738, 1752, 1821, 2958, 3040, 3057, 3121, 3132, 3162, 3168, 3170, 3190, 3207, 3220, 3585
Zero-point energy: 599.3 kJ/mol
Entropy at 298.15 K (vibrations below 60 cm^-1 counted as 60): 563.3 J/(mol K)
Rotational constants (GHz): 0.870, 0.229, 0.194

30
COc1c(/C=C(\C=O)C(C)=O)cccc1C(=O)O
O -2.035 -0.732 -0.417
O -2.918 -2.841 -1.733
H -3.102 -0.785 1.307
C 1.471 -0.282 -1.363
C 0.286 3.031 1.551
H -1.986 -2.161 1.094
C 1.679 -1.401 -2.159
C -0.606 -2.102 -1.785
C -2.114 -1.085 0.973
C 0.785 1.750 0.920
H 2.257 0.452 -1.249
O -0.715 3.557 1.112
C 1.019 3.603 2.729
C 0.236 -0.058 -0.749
H 0.430 4.418 3.138
H -1.354 -0.554 1.543
C 2.080 1.144 1.299
O 3.007 1.747 1.795
H 0.780 -3.182 -2.979
H 2.000 3.957 2.419
C 0.649 -2.304 -2.363
H -1.018 1.595 -0.095
C -1.661 -3.133 -2.086
C -0.044 1.138 0.046
H 1.193 2.838 3.485
H 2.637 -1.556 -2.632
H 2.157 0.060 1.114
O -1.390 -4.168 -2.631
H -2.925 -1.969 -1.304
C -0.799 -0.977 -0.982